**Computed reaction enthalpies from bond strengths (isolated molecules, 298.15 K, bond dissociation enthalpies in kJ/mol, ±2 kJ/mol)**

C=CCC(=O)CCC=O + CCl → C=CCC(=O)CC + O=CCCl: ΔH 15 kJ/mol
  broken: C-C in C=CCC(=O)CCC=O 331, C-Cl in CCl 350
  formed: C-C in C=CCC(=O)CC 354, C-Cl in O=CCCl 312